# Reaction enthalpies from bond strengths, calculated (gas phase, 298.15 K, bond dissociation enthalpies in kJ/mol, from a machine-learned potential, ±2 kJ/mol)

C=C(C)COC(=O)C=CC(N)=O + OO (hydrogen peroxide) -> NC(=O)C=CO + C=C(C)COC(=O)O; broken C-C in C=C(C)COC(=O)C=CC(N)=O 437.0, O-O in OO (hydrogen peroxide) 209.5; formed C-O in NC(=O)C=CO 500.3, C-O in C=C(C)COC(=O)O 466.5; ΔH 646.5 - 966.8 = -320.3 kJ/mol

C=CC(=O)OCC(=C)C + O (water) -> C=CC(=O)O (acrylic acid) + C=C(C)CO; broken C-O in C=CC(=O)OCC(=C)C 416.5, O-H in O (water) 496.4; formed C-O in C=CC(=O)O (acrylic acid) 455.4, O-H in C=C(C)CO 440.5; ΔH 912.9 - 895.9 = 17.0 kJ/mol

C=CC(=O)OCC(=O)O + [H][H] (hydrogen) -> C=CC(=O)OC + O=CO (formic acid); broken C-C in C=CC(=O)OCC(=O)O 373.1, H-H in [H][H] (hydrogen) 435.4; formed C-H in C=CC(=O)OC 414.5, C-H in O=CO (formic acid) 411.6; ΔH 808.5 - 826.1 = -17.6 kJ/mol

C=CC(=O)OCC(=O)OC + Cl (hydrogen chloride) -> C=CC(=O)OC(Cl)C(=O)OC + [H][H] (hydrogen); broken C-H in C=CC(=O)OCC(=O)OC 385.9, Cl-H in Cl (hydrogen chloride) 431.1; formed C-Cl in C=CC(=O)OC(Cl)C(=O)OC 303.3, H-H in [H][H] (hydrogen) 435.4; ΔH 817.0 - 738.7 = 78.3 kJ/mol